Reaction thermochemistry, computed (isolated molecules, 298.15 K, ±0.4 to 1.3 kcal/mol):

reaction: heat of reaction (kcal/mol)
CC(F)C#N + methane (C) = ethane (CC) + N#CCF: 7.9
CC(F)C#N + chlorine (ClCl) = N#CC(F)CCl + hydrogen chloride (Cl): -24.0
CC(F)C#N + chlorine (ClCl) = CC(F)(Cl)C#N + hydrogen chloride (Cl): -26.5
CC(F)C#N + methane (C) = hydrogen cyanide (C#N) + CC(C)F: 1.4
CC(F)C#N + water (O) = CC(F)C(N)=O: -23.7
CC(C)(C)c1nc(CN)c[nH]1 + methane (C) = methylamine (CN) + Cc1c[nH]c(C(C)(C)C)n1: 4.6
CC(C)(C)c1nc(CN)c[nH]1 + chlorine (ClCl) = CC(C)(CCl)c1nc(CN)c[nH]1 + hydrogen chloride (Cl): -29.5
CC(C)(C)c1nc(CN)c[nH]1 + chlorine (ClCl) = CC(C)(C)c1nc(CN)c(Cl)[nH]1 + hydrogen chloride (Cl): -26.8
CC(C)(C)c1nc(CN)c[nH]1 + nitric acid (O[N+](=O)[O-]) = CC(C)(C)c1nc(CN)c([N+](=O)[O-])[nH]1 + water (O): -31.0
CC(C)(C)c1nc(CN)c[nH]1 + chlorine (ClCl) = CC(C)(C)c1nc(C(N)Cl)c[nH]1 + hydrogen chloride (Cl): -35.0
CC(C)(C)c1cccc(C(=O)OCC=O)c1 + hydrogen peroxide (OO) = CC(C)(C)c1cccc(C(=O)OCC(=O)O)c1 + water (O): -88.1
CC(C)(C)c1cccc(C(=O)OCC=O)c1 + water (O) = CC(C)(C)c1cccc(C(=O)O)c1 + O=CCO: 0.8
CC(C)(C)c1cccc(C(=O)OCC=O)c1 + hydroxylamine (NO) = CC(C)(C)c1cccc(C(=O)OCC=NO)c1 + water (O): -13.1
CC(C)(C)c1cccc(C(=O)OCC=O)c1 + nitric acid (O[N+](=O)[O-]) = CC(C)(C)c1cccc(C(=O)OCC=O)c1[N+](=O)[O-] + water (O): -18.9
CC(C)(C)c1cccc(C(=O)OCC=O)c1 + chlorine (ClCl) = CC(C)(C)c1cc(C(=O)OCC=O)ccc1Cl + hydrogen chloride (Cl): -25.8
CC(C)(C)c1cccc(C(=O)OCC=O)c1 + water (O) = CC(C)(C)c1cccc(C(=O)OCC(O)O)c1: -9.8
CC(C)(C)c1cccc(C(=O)OCC=O)c1 + chlorine (ClCl) = CC(C)(C)c1ccc(Cl)c(C(=O)OCC=O)c1 + hydrogen chloride (Cl): -24.6
CC(C)(C)c1cccc(C(=O)OCC=O)c1 + chlorine (ClCl) = CC(C)(C)c1cccc(C(=O)OC(Cl)C=O)c1 + hydrogen chloride (Cl): -27.0
C=CC(NC=CC)C1CCC1 + water (O) = CC=CNC(CCO)C1CCC1: -9.7
C=CC(NC=CC)C1CCC1 + bromine (BrBr) = C=CC(NC(Br)C(C)Br)C1CCC1: -33.2
C=CC(NC=CC)C1CCC1 + 1,3-butadiene (C=CC=C) = C=CC(NC1CC=CCC1C)C1CCC1: -35.0
C=CC(NC=CC)C1CCC1 + hydrogen chloride (Cl) = C=CC(NCC(C)Cl)C1CCC1: -12.0
C=CC(NC=CC)C1CCC1 + chlorine (ClCl) = C=CC(NC=CC)C1CC(Cl)C1 + hydrogen chloride (Cl): -31.8
C=CC(NC=CC)C1CCC1 + hydrogen ([H][H]) = C=CC(NCCC)C1CCC1: -23.3
C=CC(NC=CC)C1CCC1 + hydrogen chloride (Cl) = CC=CNC(CCCl)C1CCC1: -15.5
C=CC(NC=CC)C1CCC1 + hydrogen bromide (Br) = C=CC(NCC(C)Br)C1CCC1: -14.7
C=Cc1nc(N(C)C(O)(NO)C(C)(C)C)c(C(=O)OC)cc1C#N + hydrogen chloride (Cl) = COC(=O)c1cc(C#N)c(C(C)Cl)nc1N(C)C(O)(NO)C(C)(C)C: -2.9
C=Cc1nc(N(C)C(O)(NO)C(C)(C)C)c(C(=O)OC)cc1C#N + methane (C) = C=Cc1nc(N(C)C(O)(NO)C(C)C)c(C(=O)OC)cc1C#N + ethane (CC): 4.4
C=Cc1nc(N(C)C(O)(NO)C(C)(C)C)c(C(=O)OC)cc1C#N + 1,3-butadiene (C=CC=C) = COC(=O)c1cc(C#N)c(C2CC=CCC2)nc1N(C)C(O)(NO)C(C)(C)C: -37.0
C=Cc1nc(N(C)C(O)(NO)C(C)(C)C)c(C(=O)OC)cc1C#N + water (O) = C=Cc1nc(N(C)C(O)(NO)C(C)(C)C)c(C(=O)O)cc1C#N + methanol (CO): 12.3
C=Cc1nc(N(C)C(O)(NO)C(C)(C)C)c(C(=O)OC)cc1C#N + chlorine (ClCl) = C=Cc1nc(N(CCl)C(O)(NO)C(C)(C)C)c(C(=O)OC)cc1C#N + hydrogen chloride (Cl): -30.0
C=Cc1nc(N(C)C(O)(NO)C(C)(C)C)c(C(=O)OC)cc1C#N + water (O) = C=Cc1nc(N(C)C(O)(NO)C(C)(C)C)c(C(=O)OC)cc1C(N)=O: -12.1
C=Cc1nc(N(C)C(O)(NO)C(C)(C)C)c(C(=O)OC)cc1C#N + hydrogen bromide (Br) = COC(=O)c1cc(C#N)c(CCBr)nc1N(C)C(O)(NO)C(C)(C)C: -13.1
C=Cc1nc(N(C)C(O)(NO)C(C)(C)C)c(C(=O)OC)cc1C#N + nitric acid (O[N+](=O)[O-]) = C=Cc1nc(N(C)C(O)(NO)C(C)(C)C)c(C(=O)OC)c([N+](=O)[O-])c1C#N + water (O): -12.1
CC(=O)Nc1nccc(CO)n1 + methane (C) = ethane (CC) + O=CNc1nccc(CO)n1: 7.1
CC(=O)Nc1nccc(CO)n1 + chlorine (ClCl) = CC(=O)Nc1ncc(Cl)c(CO)n1 + hydrogen chloride (Cl): -27.2
CC(=O)Nc1nccc(CO)n1 = CC(=O)Nc1nccc(C=O)n1 + hydrogen ([H][H]): 19.5
CC(=O)Nc1nccc(CO)n1 + nitric acid (O[N+](=O)[O-]) = CC(=O)Nc1nc(CO)cc([N+](=O)[O-])n1 + water (O): -26.6
CC(=O)Nc1nccc(CO)n1 + chlorine (ClCl) = CC(=O)Nc1nc(Cl)cc(CO)n1 + hydrogen chloride (Cl): -30.5
CC(=O)Nc1nccc(CO)n1 + chlorine (ClCl) = O=C(CCl)Nc1nccc(CO)n1 + hydrogen chloride (Cl): -24.3
CC(=O)Nc1nccc(CO)n1 + nitric acid (O[N+](=O)[O-]) = CC(=O)Nc1ncc([N+](=O)[O-])c(CO)n1 + water (O): -25.2
NC(=O)CNc1cccc(C2CC2)c1 + chlorine (ClCl) = NC(=O)C(Cl)Nc1cccc(C2CC2)c1 + hydrogen chloride (Cl): -30.2
NC(=O)CNc1cccc(C2CC2)c1 + chlorine (ClCl) = NC(=O)CNc1cc(C2CC2)ccc1Cl + hydrogen chloride (Cl): -30.0
NC(=O)CNc1cccc(C2CC2)c1 + nitric acid (O[N+](=O)[O-]) = NC(=O)CNc1ccc([N+](=O)[O-])c(C2CC2)c1 + water (O): -28.8
NC(=O)CNc1cccc(C2CC2)c1 + water (O) = ammonia (N) + O=C(O)CNc1cccc(C2CC2)c1: 3.6
NC(=O)CNc1cccc(C2CC2)c1 + hydrogen ([H][H]) = CC(C)c1cccc(NCC(N)=O)c1: -37.0
NC(=O)CNc1cccc(C2CC2)c1 + chlorine (ClCl) = NC(=O)CNc1ccc(Cl)c(C2CC2)c1 + hydrogen chloride (Cl): -28.9
NC(=O)CNc1cccc(C2CC2)c1 + methane (C) = acetamide (CC(N)=O) + CNc1cccc(C2CC2)c1: 5.9
NC(=O)CNc1cccc(C2CC2)c1 + hydrogen ([H][H]) = CCCc1cccc(NCC(N)=O)c1: -36.0
C=CC(=C)OC(C)=O + methane (C) = ethylene (C=C) + C=C(C)OC(C)=O: 5.7
C=CC(=C)OC(C)=O + water (O) = C=CC(C)(O)OC(C)=O: -18.6
C=CC(=C)OC(C)=O + hydrogen bromide (Br) = C=CC(C)(Br)OC(C)=O: -14.3
C=CC(=C)OC(C)=O + water (O) = C=C(CCO)OC(C)=O: -7.4
C=CC(=C)OC(C)=O + hydrogen chloride (Cl) = C=C(CCCl)OC(C)=O: -12.7
C=CC(=C)OC(C)=O + hydrogen chloride (Cl) = C=CC(CCl)OC(C)=O: -12.0
C=CC(=C)OC(C)=O + water (O) = C=CC(=C)O + acetic acid (CC(=O)O): -3.6
C=CC(=C)OC(C)=O + chlorine (ClCl) = C=CC(=C)OC(=O)CCl + hydrogen chloride (Cl): -23.4
ON=C(S)c1nn[nH]n1 + hydrogen ([H][H]) = ONC(S)c1nn[nH]n1: -11.7
C=CC(Br)CO + hydrogen chloride (Cl) = C=CC(Cl)CO + hydrogen bromide (Br): 2.3
C=CC(Br)CO + hydrogen chloride (Cl) = CC(Cl)C(Br)CO: -16.0
C=CC(Br)CO + hydrogen chloride (Cl) = OCC(Br)CCCl: -15.7
C=CC(Br)CO = C=CC(Br)C=O + hydrogen ([H][H]): 21.2
C=CC(Br)CO + bromine (BrBr) = OCC(Br)C(Br)CBr: -27.2
C=CC(Br)CO + hydrogen ([H][H]) = CCC(Br)CO: -31.2
C=CC(Br)CO = C=CC=CO + hydrogen bromide (Br): 10.7
C=CC(Br)CO + chlorine (ClCl) = C=CC(Cl)(Br)CO + hydrogen chloride (Cl): -26.4
C1=C(c2ccccc2)CC1 + hydrogen chloride (Cl) = ClC1CCC1c1ccccc1: -15.8
C1=C(c2ccccc2)CC1 + chlorine (ClCl) = Clc1ccccc1C1=CCC1 + hydrogen chloride (Cl): -28.9
C1=C(c2ccccc2)CC1 + hydrogen ([H][H]) = cyclobutylbenzene (c1ccc(C2CCC2)cc1): -27.2
C1=C(c2ccccc2)CC1 + bromine (BrBr) = BrC1CCC1(Br)c1ccccc1: -28.9
C1=C(c2ccccc2)CC1 + water (O) = OC1(c2ccccc2)CCC1: -10.3
C1=C(c2ccccc2)CC1 + hydrogen bromide (Br) = BrC1(c2ccccc2)CCC1: -17.0
C1=C(c2ccccc2)CC1 + chlorine (ClCl) = ClC1CC=C1c1ccccc1 + hydrogen chloride (Cl): -31.0
C1=C(c2ccccc2)CC1 + hydrogen bromide (Br) = BrC1CCC1c1ccccc1: -17.5
CCNS(=O)(=O)CC(F)(F)F + chlorine (ClCl) = O=S(=O)(CC(F)(F)F)NCCCl + hydrogen chloride (Cl): -28.0
CCNS(=O)(=O)CC(F)(F)F + chlorine (ClCl) = CCNS(=O)(=O)C(Cl)C(F)(F)F + hydrogen chloride (Cl): -20.7
CCNS(=O)(=O)CC(F)(F)F + methane (C) = CC(F)(F)F + CCNS(C)(=O)=O: -5.1